Computed geometry (isolated molecules, Å, at the energy minimum)

45
C15H21ClN6OS
H -0.3837 -2.2434 -1.6295
C -1.6595 2.1212 0.3875
N -0.9282 3.1148 3.7350
H -1.7384 -1.1905 -0.3051
H 4.0586 0.8189 -1.7274
N -1.2192 3.1837 2.4830
H 1.6190 1.7339 -4.4404
C -2.0642 0.9585 -1.8108
H -0.5921 -4.8105 2.3196
H -2.3813 -0.0243 -2.1403
H 1.9229 1.9788 -1.9656
H -0.7914 -2.5551 -3.1677
H 1.5050 -1.5826 -2.8663
C 0.5620 -1.0380 -2.9906
C -1.3474 2.0313 1.7583
O -0.5452 -2.9550 0.5097
Cl -3.3633 2.1044 -2.2492
C 3.1309 0.2478 -1.6900
C -1.6161 -0.2989 0.2853
C -0.6162 -2.7780 1.7135
H -0.1542 1.0905 6.0820
N -1.0094 -1.5983 2.2813
C -1.1400 0.7876 2.3808
H -0.2530 2.8115 6.0215
H -0.9024 -1.4916 3.2784
H 0.4340 -0.8456 -4.0553
H 0.5146 0.1280 -1.1891
C 2.0261 0.9959 -2.4311
N -0.5052 1.9187 5.6407
N -0.5922 -1.8045 -2.5205
S -0.6228 1.4770 -2.7945
H 3.3174 1.7851 -3.9711
C -0.2477 -3.8548 2.7025
H -1.7861 3.0958 -0.0620
C -1.7969 0.9617 -0.3339
C -1.2581 -0.3975 1.6102
H 0.8379 -3.8940 2.7822
N -0.8298 0.7114 3.6971
H 2.5718 0.2483 -4.3950
C 2.3997 1.2027 -3.8957
H -0.6676 -3.6806 3.6905
H 3.3285 -0.7269 -2.1360
C -0.7529 1.8707 4.3088
H 2.8701 0.0952 -0.6423
C 0.6659 0.2969 -2.2586
SMILES: CC(=O)Nc1cc([C@@H](Cl)S[C@@H](CN)C(C)C)cc2nnc(N)nc12

25
C8H12N2O3
N 2.1009 -2.6322 0.8177
H 0.3756 0.1059 1.2340
H 1.1122 -1.7865 -2.0397
O -1.8809 0.2701 1.3820
C -0.6727 -1.3156 -0.8955
O -1.4143 0.9964 -0.6983
C -0.2517 0.1409 -0.7615
C -3.2835 1.9346 0.3574
C 2.8203 0.7855 1.3035
O 2.3780 0.9660 -1.0471
C 1.9577 0.7435 0.0729
H 2.2687 1.1379 2.1728
H -3.9105 1.6917 -0.4976
H -1.3906 -1.3812 -1.7128
H -2.8989 2.9414 0.2092
H -1.1616 -1.6544 0.0154
H 3.6746 1.4268 1.1154
H 0.2575 0.4646 -1.6656
H 0.1633 -3.1896 -1.5652
C -2.1381 0.9727 0.4349
N 0.6538 0.3871 0.3094
H -3.8593 1.8840 1.2740
C 0.5206 -2.2168 -1.2306
C 1.4097 -2.4451 -0.0899
H 3.1691 -0.2276 1.5053
SMILES: CC(=O)N[C@@H](CCC#N)OC(C)=O

30
C11H16O3
H 0.5341 -1.0532 -0.2159
H 0.6857 3.0947 0.1177
C 2.8010 3.0918 0.4925
C 2.3986 0.5587 1.5540
H 4.5040 0.5589 1.9544
O -0.0761 0.5050 -1.4395
H -3.8291 -1.3874 -1.8495
H 2.2423 -0.4272 1.9733
H -0.2199 0.0060 1.8728
C 3.6721 1.1136 1.5438
C -1.5915 -0.8955 -0.2984
H -0.8294 1.3946 0.9682
C -0.0545 0.6256 0.9932
H 0.7412 1.0066 -1.3716
H 4.8681 2.8147 1.0009
O -3.5732 -3.0322 -0.6074
H -1.0913 -2.6556 -1.4085
C 1.5249 2.5335 0.5089
H -4.5002 -3.2555 -0.6972
C -0.2156 -0.2527 -0.2463
H -2.4704 -2.2337 0.7773
O -1.7423 -1.6174 0.9128
C -3.1697 -2.2529 -1.7392
C 1.3067 1.2604 1.0374
H -2.3321 -0.0848 -0.3542
H -1.4279 -1.2334 -2.4012
C 3.8777 2.3825 1.0091
H -3.2357 -2.8556 -2.6473
C -1.7476 -1.7892 -1.5198
H 2.9501 4.0796 0.0797
SMILES: OCC[C@@H](O)[C@@H](O)Cc1ccccc1

30
C11H16O3
O 0.7814 0.5626 -3.9029
H 2.2525 1.5858 4.1013
C 1.4153 -0.4426 -3.1024
H 0.5754 0.1879 -0.5569
C -0.1228 1.6360 1.6826
C 1.4551 1.2375 3.4604
H 0.9727 -1.9678 -1.6815
H 0.2844 0.1208 -4.5944
C -0.6195 0.3381 1.8035
O -2.2288 -1.5739 -1.0068
H -0.3443 -1.6513 -2.8035
C 0.9049 2.0849 2.5051
C -0.0609 -0.5024 2.7673
C -0.2128 -0.2674 -1.1682
H -0.6212 -1.8836 0.1721
H 1.2740 3.0958 2.4020
C -1.1588 -1.0328 -0.2518
C 0.9688 -0.0592 3.5898
C -1.6991 -0.1624 0.8861
H -2.5592 -0.8445 -1.5421
H -0.5468 2.2932 0.9341
H 1.9499 -1.1458 -3.7429
O -1.0027 0.7533 -1.7726
H -0.4410 -1.5105 2.8782
C 0.4337 -1.1734 -2.2042
H -2.2368 0.6783 0.4469
H -2.4188 -0.7671 1.4383
H 1.3875 -0.7231 4.3334
H -0.5346 1.0410 -2.5660
H 2.1523 0.0925 -2.5048
SMILES: OCC[C@@H](O)[C@H](O)Cc1ccccc1

21
C6H10O4S
H -2.1513 -1.1372 -0.2668
S 0.3366 1.5148 -1.0230
H 2.2287 -2.6913 1.6985
H -0.5458 1.9410 1.1096
C -0.3395 2.5489 0.2322
C -0.9360 0.3422 -1.3264
H 0.5607 -1.2159 -1.7635
H 0.4221 3.2967 0.4420
H -1.8117 0.7833 -1.7796
O 1.4515 0.8010 -0.4643
C -0.3168 -0.9488 0.8490
H 2.0055 -0.9518 2.0393
O -0.5631 -0.3047 1.8400
O 0.5058 2.2933 -2.2129
O 0.6534 -1.8539 0.7629
H 0.9322 -2.1449 2.8019
H -1.2374 3.0252 -0.1525
C 1.5092 -1.9101 1.9120
H -1.0795 -1.5094 -2.5326
C -1.1210 -0.8435 -0.4114
C -0.5035 -1.0349 -1.7545
SMILES: COC(=O)[C@@H]1C[C@@H]1S(C)(=O)=O